## Bond lengths and angles, computed (gas phase, atoms numbered as in the SMILES, hydrogens last)

### C=CC/C(C[C@H]1CO1)=N/O

| bond | length (Å) |
| --- | --- |
| C1=C2 | 1.332 |
| C2-C3 | 1.501 |
| C3-C4 | 1.503 |
| C4-C5 | 1.500 |
| C5-C6 | 1.509 |
| C6-C7 | 1.458 |
| C7-O8 | 1.437 |
| C4=N9 | 1.279 |
| N9-O10 | 1.410 |
| O8-C6 | 1.430 |

| angle | value (degrees) |
| --- | --- |
| C1-C2-C3 | 124.1 |
| C2-C3-C4 | 111.6 |
| C3-C4-C5 | 119.2 |
| C3-C4-N9 | 116.3 |
| C5-C4-N9 | 124.5 |
| C4-C5-C6 | 113.1 |
| C5-C6-C7 | 123.2 |
| C5-C6-O8 | 116.8 |
| C7-C6-O8 | 59.6 |
| C6-C7-O8 | 59.2 |
| C7-O8-C6 | 61.1 |
| C4-N9-O10 | 111.6 |

### C=CC/C(CCO)=N\O

| bond | length (Å) |
| --- | --- |
| C1=C2 | 1.331 |
| C2-C3 | 1.506 |
| C3-C4 | 1.499 |
| C4-C5 | 1.502 |
| C5-C6 | 1.519 |
| C6-O7 | 1.413 |
| C4=N8 | 1.278 |
| N8-O9 | 1.405 |

| angle | value (degrees) |
| --- | --- |
| C1-C2-C3 | 125.4 |
| C2-C3-C4 | 113.0 |
| C3-C4-C5 | 118.1 |
| C3-C4-N8 | 124.5 |
| C5-C4-N8 | 117.5 |
| C4-C5-C6 | 115.0 |
| C5-C6-O7 | 112.8 |
| C4-N8-O9 | 112.1 |